## Calculated geometry (isolated molecules, Å, at the energy minimum)

### N#C[C@]1(C(F)(F)F)CN(/C=N\O)[C@](S)(C(=O)O)C1, C8H8F3N3O3S

Rotational constants (GHz): 0.487, 0.336, 0.277

26
C8H8F3N3O3S
H -3.5597 -0.4735 -1.2675
S -1.4999 -1.7000 1.9097
O 2.9443 -1.8590 -0.2763
C 1.0185 2.5426 0.5037
C -0.7917 0.8226 0.9305
H 3.7119 -2.3839 -0.5097
O -1.4906 -1.3761 -1.6977
H 2.1409 0.2872 0.1539
H -2.7809 -1.3281 1.8055
N -0.9863 2.1068 -2.2619
F 1.9476 2.9708 -0.3485
H 1.3457 0.0113 -1.3987
O -3.0529 -0.3440 -0.4549
C 1.1810 0.1512 -0.3318
C -0.4192 1.7963 -1.3039
C -1.8255 -0.8460 -0.6768
H -0.0647 -2.9856 -0.1774
H -1.7395 1.3495 0.8897
F 0.2022 3.5607 0.7730
C -0.9067 -0.6476 0.5380
H -0.3822 0.8716 1.9364
C 0.7619 -2.2925 -0.1383
F 1.6308 2.2019 1.6374
N 1.9009 -2.8008 -0.4142
C 0.2470 1.3591 -0.0712
N 0.4671 -0.9945 0.2508

### C[C@H]1C[C@H]2NC[C@H]3NCO[C@@]32C1, C9H16N2O

Rotational constants (GHz): 1.523, 0.855, 0.690

28
C9H16N2O
H -2.9726 -0.8873 1.9977
C 0.7025 -0.1811 0.0021
C 0.0615 -0.4522 -1.3544
H 0.1163 1.0208 -2.8219
H 1.2402 2.6051 -1.7134
H -1.0624 -2.0105 0.8707
C -2.9004 -0.9116 0.9100
H 2.5306 -0.3943 2.3703
H 3.5524 -0.5458 0.9150
H 2.3493 0.5948 -1.0151
H -1.3136 -2.1544 -1.4483
N -0.1155 0.9601 -1.8429
H 1.6856 1.5527 1.6393
H -3.5265 -1.7291 0.5517
H 0.7089 -1.0299 -2.0151
C -1.4632 -1.0824 0.4549
H -2.0797 -0.5695 -1.5771
C -0.5281 0.0514 0.8887
O 1.5924 -1.0906 0.6249
C 2.5790 -0.2404 1.2938
C -1.2887 -1.1296 -1.0779
H -3.3124 0.0212 0.5214
C 0.7109 1.9206 -1.0547
H -0.2820 0.0181 1.9499
C 1.6130 0.9774 -0.2999
N 2.3275 1.1648 0.9564
H 0.0766 2.5111 -0.3910
H -1.0019 1.0105 0.6648

### C[C@H]1C[C@@H]2NC[C@H]3NCO[C@]32C1, C9H16N2O

Rotational constants (GHz): 1.746, 0.778, 0.662

28
C9H16N2O
C -0.2371 -0.2112 -1.8939
C 0.4666 0.2343 0.3987
H -2.1729 -1.5971 0.9736
O 1.7107 0.2015 1.0931
H 1.1690 -0.7225 -3.4471
N 0.4192 1.6503 2.3415
H 0.5745 1.7238 -1.2051
H -1.0183 -2.2149 -1.4189
H 0.8468 2.5102 2.0203
H -0.5188 -0.9592 -3.9050
C 1.4492 0.6393 2.4225
H 1.7383 0.4004 -1.2972
H 0.7426 -2.0516 -1.3419
C -0.4478 1.1343 1.2826
H 0.1549 0.6679 -3.8352
C -0.2050 -1.5438 -1.1403
C 0.7035 0.6517 -1.0511
H -1.1674 -0.2647 2.7461
H 0.2049 -1.8485 1.0023
H -2.4667 0.6764 1.9961
C -0.2673 -1.1294 0.3227
H 2.3706 1.0241 2.8493
N -1.6357 -0.7807 0.7153
H -0.8934 1.9494 0.7166
H 1.0847 -0.1992 3.0221
C -1.5177 0.1795 1.8047
C 0.1624 -0.3104 -3.3540
H -1.2501 0.1902 -1.8179

### C[C@]12CCCCC[C@H]1[C@@H](C(=O)NCOc1ccccc1)CC2, C19H27NO2

Rotational constants (GHz): 0.405, 0.234, 0.172

49
C19H27NO2
C 1.1158 -0.0447 3.5761
C -0.7502 0.8375 -0.1541
H 1.6870 -0.3362 -2.2607
H 3.9875 -1.3761 1.2669
H 1.3068 -1.4065 -0.9343
H 0.0959 -2.2755 2.8174
C 3.1225 -2.0235 1.2837
H -0.0666 -1.9911 -2.8021
H -3.0490 -0.1990 -1.4417
H -1.9420 -0.4679 -3.5283
H 1.5117 0.7968 4.1321
H -3.7384 1.3703 -1.8683
H 1.8773 -4.8708 -0.0765
C 0.9264 -2.4971 2.1629
O 2.2291 -0.5463 2.8485
H -1.8622 1.7086 1.4716
H -1.4457 3.6180 -1.7241
C -3.0596 0.8601 -1.1824
C 3.0579 -3.1661 0.5039
H 1.3319 0.4925 0.2882
C 1.9283 -3.9828 0.5361
H 3.8909 -3.4191 -0.1367
N 0.0538 0.4247 2.7449
C 0.7018 0.6333 -0.5926
C -1.6619 1.4737 -1.2568
H 0.7380 -0.8073 4.2563
C 0.8723 -3.6422 1.3672
C 0.9137 -0.5788 -1.5275
H 1.0630 1.5475 -1.0641
H -1.7599 1.8994 -3.3458
C -1.1044 1.3328 -2.6784
C 0.1546 1.6421 2.1032
H -1.0706 -1.3953 -1.5147
H -0.5470 -0.2568 2.3151
O 0.9957 2.4622 2.4051
H -1.1604 -0.1322 0.1436
C -0.9638 -0.0891 -3.2236
H -0.1356 1.8339 -2.7234
H -0.3616 -0.0402 -4.1342
C 2.0567 -1.6833 2.1189
C -0.8223 3.1956 0.3303
C -0.3303 -1.0841 -2.2544
C -1.7314 2.9866 -0.8827
H -2.7592 3.2484 -0.6232
C -0.8741 1.8417 1.0164
H -1.1463 4.0095 0.9756
H -0.0085 -4.2675 1.4081
H 0.2046 3.4084 0.0346
H -3.4719 0.9559 -0.1760

### C[C@]12CCCCC[C@@H]1[C@H](C(=O)NCOc1ccccc1)CC2, C19H27NO2

Rotational constants (GHz): 0.713, 0.131, 0.120

49
C19H27NO2
H -2.1629 0.9499 0.0832
H 3.3501 -2.6422 3.0807
H 4.3927 -4.8537 2.6923
H 0.4741 3.7174 0.8446
O 0.0749 -0.3024 1.6021
H -0.3155 3.1988 -2.7980
C 3.3722 -4.6712 2.3888
C -1.1623 -2.7998 1.2255
H -0.3844 1.0748 -2.3686
H -1.5656 4.9210 -0.6442
H -2.2154 -3.0024 1.0492
H 0.2846 2.0115 1.2789
C -1.6835 4.2155 -1.4687
C 2.7862 -3.4327 2.6055
C 0.7432 -4.1934 1.6051
C 1.4709 -3.1787 2.2172
O -0.5613 -4.0767 1.1971
H -2.5932 1.9203 -2.7859
H -2.9709 3.1972 -0.0519
C -2.8703 1.8896 -1.7274
H 2.2845 2.8567 -0.6278
H -0.6767 -2.2550 -0.7422
H -1.0349 -2.2972 2.1818
H 0.4237 4.3734 -1.7388
C 0.4770 -0.0132 -0.7639
H 0.7314 -6.2087 0.9006
C 1.8135 0.7143 -0.5070
C -0.0700 2.7983 0.6168
C 2.6301 -5.6767 1.7730
C -0.3232 3.5744 -1.7702
H 1.0458 -2.2010 2.3900
H -1.1181 2.9700 0.8510
H 2.6538 0.1845 -0.9523
H -1.9435 4.8218 -2.3390
H 1.9851 0.7657 0.5668
H -3.8930 1.5090 -1.6910
C 1.3223 -5.4413 1.3797
H -2.2456 -0.1168 -1.3024
H -3.7824 3.8089 -1.4605
H 0.5925 -0.7556 -1.5563
C -0.0285 -0.7402 0.4675
C -1.9693 0.8952 -0.9923
N -0.6359 -1.9347 0.2089
H 1.8245 2.1172 -2.1618
C 1.6248 2.1191 -1.0862
C 0.1422 2.4403 -0.8544
H 3.0719 -6.6472 1.5965
C -2.8743 3.2982 -1.1347
C -0.4912 1.0979 -1.2777

### C[C@H]1C[C@H](N)[C@]2(Cl)CNC[C@@H]2[C@]1(N)OC[C@@H](O)[Si](C)(C)C, C14H30ClN3O2Si

Rotational constants (GHz): 0.477, 0.149, 0.138

51
C14H30ClN3O2Si
H -3.8545 -4.1880 -2.2546
H 3.2118 -0.0456 2.3207
C -1.0036 2.4920 0.3814
Si -1.8842 -2.6898 -2.1226
H 0.8073 -1.4903 -1.2156
C -3.4391 -3.5108 -1.5069
C 1.7260 1.4139 2.7893
H -4.1891 -2.7562 -1.2710
N 1.4668 0.8930 4.1282
H -0.2514 -4.4434 -1.4616
C 0.4839 2.3254 0.7201
H -0.8795 -4.7430 -3.0791
C -0.0084 -0.7633 -1.1113
H 3.8237 1.9988 -0.7039
O -2.3678 -0.5072 -0.6653
C 2.2618 0.2964 1.9018
C 2.4789 0.7503 0.4586
C 1.1383 1.2157 -0.1281
C -0.5383 -3.9618 -2.3981
H -2.4949 2.1233 1.7345
H 2.4588 2.2283 2.7939
H -2.1506 0.1098 0.0601
Cl 0.1196 3.5655 3.0907
C 0.4398 1.9923 2.2165
H 2.7748 -0.1293 -0.1240
H -1.2588 1.2315 3.3485
H 1.0408 3.2434 0.5473
H 1.8021 1.0598 -2.0479
H 0.3565 -3.5139 -2.8331
H -2.9165 -0.9348 -3.5069
H 0.4675 1.9969 -1.8883
C -2.2209 -1.7515 -3.7008
H 1.2204 1.6543 4.7495
C -0.8170 1.1403 2.3610
H -0.1086 -0.2088 -2.0482
H 4.4902 1.4350 0.8323
H -1.2999 3.5319 0.5183
H 3.3092 2.7409 0.7974
H 1.5720 -0.5457 1.9306
N -1.7407 1.6044 1.3096
H 2.3083 0.4717 4.4999
H -1.1780 -2.0040 0.1487
H -1.2207 2.2087 -0.6491
H -1.3069 -1.3258 -4.1182
C -1.3173 -1.4610 -0.7983
H -2.6592 -2.4015 -4.4595
O 0.2188 0.1146 -0.0278
H -3.2470 -4.0875 -0.6010
C 3.5873 1.7938 0.3370
N 1.3401 1.7332 -1.4515
H -0.5518 0.0986 2.1968